Tautomeric equilibria, calculated (isolated molecules, 298.15 K, from a machine-learned potential, ±0.4 kcal/mol)

tautomer A	tautomer B	ΔH (A to B) (kcal/mol)	ΔG (A to B) (kcal/mol)
C=CC[SiH2]CC=O	C=CC[SiH2]C=CO	8.2	8.1
C#CCSCOC(C)=O	C#CCSCOC(=C)O	25.6	26.2
CC(CC(=O)O)C(N)=O	CC(C=C(O)O)=C(N)O	42.4	42.6
CC(CC(=O)O)C(N)=O	CC(C=C(O)O)C(=N)O	35.5	36.2
CC(CC(=O)O)C(N)=O	CC(CC(=O)O)=C(N)O	21.9	21.9
CC(CC(=O)O)C(N)=O	CC(CC(=O)O)C(=N)O	12.9	13.4
O=C(O)CNC[N+](=O)[O-]	[O-][N+](O)=CNC=C(O)O	37.1	35.8
O=C(O)CNC[N+](=O)[O-]	O=[N+]([O-])CNC=C(O)O	21.1	21.3
O=C(O)CNC[N+](=O)[O-]	O=C(O)CNC=[N+]([O-])O	12.0	11.4